Reaction enthalpies from bond strengths, calculated (gas phase, 298.15 K, bond dissociation enthalpies in kJ/mol, ±3 kJ/mol)

CC(C)(C)CNS(=O)(=O)c1cccc(C(=O)O)c1 + Br → O=C(O)Br + CC(C)(C)CNS(=O)(=O)c1ccccc1; broken C-C in CC(C)(C)CNS(=O)(=O)c1cccc(C(=O)O)c1 445.4, Br-H in Br 364.7; formed C-Br in O=C(O)Br 287.7, C-H in CC(C)(C)CNS(=O)(=O)c1ccccc1 473.1; ΔH 810.1 - 760.8 = 49.3 kJ/mol

CC(C)(C)CNS(=O)(=O)c1cccc(C=O)c1 + OO → O=Cc1cccc(S(=O)(=O)O)c1 + CC(C)(C)CNO; broken S-N in CC(C)(C)CNS(=O)(=O)c1cccc(C=O)c1 313.6, O-O in OO 209.5; formed S-O in O=Cc1cccc(S(=O)(=O)O)c1 372.0, N-O in CC(C)(C)CNO 256.4; ΔH 523.1 - 628.4 = -105.3 kJ/mol

CC(C)(C)CNS(=O)(=O)c1ccccc1 + S → CC(C)(C)S + CNS(=O)(=O)c1ccccc1; broken C-C in CC(C)(C)CNS(=O)(=O)c1ccccc1 349.3, S-H in S 380.5; formed C-S in CC(C)(C)S 305.4, C-H in CNS(=O)(=O)c1ccccc1 401.1; ΔH 729.8 - 706.5 = 23.3 kJ/mol

CC(C)(C)c1cccc(S(=O)(=O)NCC(N)=O)c1 + CCl → CNS(=O)(=O)c1cccc(C(C)(C)C)c1 + NC(=O)CCl; broken N-C in CC(C)(C)c1cccc(S(=O)(=O)NCC(N)=O)c1 363.5, C-Cl in CCl 349.7; formed N-C in CNS(=O)(=O)c1cccc(C(C)(C)C)c1 370.6, C-Cl in NC(=O)CCl 335.7; ΔH 713.2 - 706.3 = 6.9 kJ/mol

CC(C)(C)c1cccc(S(=O)(=O)NCC=O)c1 + C → CC + CC(C)c1cccc(S(=O)(=O)NCC=O)c1; broken C-C in CC(C)(C)c1cccc(S(=O)(=O)NCC=O)c1 319.2, C-H in C 438.0; formed C-C in CC 376.5, C-H in CC(C)c1cccc(S(=O)(=O)NCC=O)c1 364.0; ΔH 757.2 - 740.5 = 16.7 kJ/mol

CC(C)(C)c1cccc(S(=O)(=O)NCF)c1 + OO → O=S(=O)(NCF)c1cccc(O)c1 + CC(C)(C)O; broken C-C in CC(C)(C)c1cccc(S(=O)(=O)NCF)c1 417.7, O-O in OO 209.5; formed C-O in O=S(=O)(NCF)c1cccc(O)c1 469.1, C-O in CC(C)(C)O 402.1; ΔH 627.2 - 871.2 = -244.0 kJ/mol